## Conformers of CC(=O)[C@@H](C=O)/C=C/N (calculated, gas phase, atoms numbered as in the SMILES, hydrogens last, ±0.1 kcal/mol)

conformer: shape, energy above the lowest (kcal/mol)
- 1: C1-C2-C4-C5 149°; C2-C4-C5-O6 -129°; C2-C4-C7-C8 -34°; C7-C8-N9-H17 154°, 0.00
- 2: C1-C2-C4-C5 130°; C2-C4-C5-O6 -122°; C2-C4-C7-C8 131°; C7-C8-N9-H17 150°, 0.22
- 3: C1-C2-C4-C5 135°; C2-C4-C5-O6 -125°; C2-C4-C7-C8 128°; C7-C8-N9-H17 151°, 0.24
- 4: C1-C2-C4-C5 72°; C2-C4-C5-O6 5°; C2-C4-C7-C8 134°; C7-C8-N9-H17 148°, 0.38
- 5: C1-C2-C4-C5 159°; C2-C4-C5-O6 128°; C2-C4-C7-C8 110°; C7-C8-N9-H17 -18°, 0.70